Electron affinities of radicals (calculated, gas phase, 298.15 K, ±2 kJ/mol)

| radical | anion | electron affinity (kJ/mol) |
| --- | --- | --- |
| COC(=O)[CH]CCOC(C)=O | COC(=O)[CH-]CCOC(C)=O | 175 |
| [CH2]C(=O)OCCCC(=O)OC | [CH2-]C(=O)OCCCC(=O)OC | 179 |
| [S]c1cc(Br)c(Br)o1 | [S-]c1cc(Br)c(Br)o1 | 255 |
| C#CC1CC(S([CH2])(=O)=O)C(=O)O1 | C#CC1CC(S([CH2-])(=O)=O)C(=O)O1 | 268 |
| ON=C[S] | ON=C[S-] | 287 |
| C#CC1C[C](S(C)(=O)=O)C(=O)O1 | C#CC1C[C-](S(C)(=O)=O)C(=O)O1 | 308 |
| [C]#CC1CC(S(C)(=O)=O)C(=O)O1 | [C-]#CC1CC(S(C)(=O)=O)C(=O)O1 | 373 |
| [O]C(=O)c1cc(C=O)ccn1 | O=Cc1ccnc(C(=O)[O-])c1 | 373 |